Heats of reaction (calculated, isolated molecules, 298.15 K, ±0.03 eV):

reaction                                                                                         type                                                reaction enthalpy (eV)
O=Cc1nc2ccc(O)cc2[nH]1 + C#N (hydrogen cyanide) -> N#CC(O)c1nc2ccc(O)cc2[nH]1                    addition of hydrogen cyanide to the carbonyl group  -0.395
O=Cc1nc2ccc(O)cc2[nH]1 + CO (methanol) -> COC(O)c1nc2ccc(O)cc2[nH]1                              addition of methanol to the carbonyl group          -0.414
O=Cc1nc2ccc(O)cc2[nH]1 + C (methane) -> C=O (formaldehyde) + Cc1nc2ccc(O)cc2[nH]1                exchange of groups with methane                     0.482
O=Cc1nc2ccc(O)cc2[nH]1 + [H][H] (hydrogen) -> OCc1nc2ccc(O)cc2[nH]1                              hydrogenation of the C=O bond                       -0.654
O=Cc1nc2ccc(O)cc2[nH]1 + ClCl (chlorine) -> O=Cc1nc2cc(Cl)c(O)cc2[nH]1 + Cl (hydrogen chloride)  chlorination of the aromatic ring                   -1.296
O=Cc1nc2ccc(O)cc2[nH]1 + ClCl (chlorine) -> O=Cc1nc2ccc(O)c(Cl)c2[nH]1 + Cl (hydrogen chloride)  chlorination of the aromatic ring                   -1.295
O=Cc1nc2ccc(O)cc2[nH]1 + O (water) -> Oc1ccc2nc(C(O)O)[nH]c2c1                                   hydration of the carbonyl group                     -0.193
O=Cc1nc2ccc(O)cc2[nH]1 + CN (methylamine) -> CN=Cc1nc2ccc(O)cc2[nH]1 + O (water)                 imine formation with methylamine                    -0.305